Calculated geometry (gas phase, Å, at the energy minimum)

CN(C)c1ccncc1C(F)(F)F, C8H9F3N2:

Rotational constants (GHz): 0.984, 0.842, 0.511

22
CN(C)c1ccncc1C(F)(F)F C8H9F3N2
C -1.1002 -1.8491 -0.0800
N -0.1673 -0.9516 -0.7444
C -0.1591 -1.1298 -2.1806
C 0.0920 0.3018 -0.2387
C 0.1234 1.4222 -1.0865
C 0.3756 2.6821 -0.5777
N 0.6085 2.9443 0.7108
C 0.6255 1.8829 1.5135
C 0.3987 0.5660 1.1177
C 0.5917 -0.4824 2.1763
F 1.0750 -1.6292 1.6889
F -0.5477 -0.7858 2.8309
F 1.4525 -0.0713 3.1137
H -1.3613 -1.4869 0.9054
H -0.6751 -2.8474 0.0141
H -2.0218 -1.9133 -0.6656
H -0.1217 -2.1977 -2.3857
H -1.0549 -0.7210 -2.6634
H 0.7233 -0.6687 -2.6168
H -0.0870 1.3189 -2.1386
H 0.3746 3.5351 -1.2442
H 0.8553 2.0809 2.5510

CC(C)N1CC[C@H](C=O)C1, C8H15NO:

Rotational constants (GHz): 2.667, 0.751, 0.642

25
CC(C)N1CC[C@H](C=O)C1 C8H15NO
C -1.9798 0.8408 -1.5749
C -0.7118 1.1894 -0.8102
C -0.9925 2.3236 0.1642
N -0.2050 0.0176 -0.0991
C 0.1305 -1.1051 -0.9689
C 0.8627 -2.0583 -0.0340
C 1.5798 -1.1245 0.9714
C 1.2139 -1.4981 2.3790
O 1.9864 -1.9278 3.2010
C 1.0362 0.2710 0.6253
H -1.7984 0.1178 -2.3674
H -2.3945 1.7373 -2.0334
H -2.7215 0.4271 -0.8910
H 0.0530 1.5289 -1.5322
H -0.0893 2.6780 0.6565
H -1.6960 1.9906 0.9278
H -1.4320 3.1666 -0.3668
H 0.7932 -0.7835 -1.7904
H -0.7614 -1.5486 -1.4030
H 1.5610 -2.7104 -0.5522
H 0.1386 -2.6882 0.4844
H 2.6625 -1.1718 0.8804
H 0.1442 -1.3546 2.6272
H 1.7653 0.8049 -0.0054
H 0.8549 0.8773 1.5119

C#CCCCCC(C)=O, C8H12O:

Rotational constants (GHz): 4.689, 0.640, 0.598

21
C#CCCCCC(C)=O C8H12O
C -0.3552 1.0730 -3.9874
C -0.9926 0.8020 -3.0004
C -1.7392 0.4519 -1.7921
C -0.8731 -0.2546 -0.7470
C 0.2526 0.6305 -0.2316
C 1.1144 -0.0654 0.8075
C 0.4260 -0.2780 2.1400
C 1.1466 -1.1607 3.1270
O -0.6385 0.2364 2.4045
H 0.1945 1.3176 -4.8618
H -2.5798 -0.1842 -2.0712
H -2.1607 1.3611 -1.3590
H -0.4546 -1.1630 -1.1872
H -1.5122 -0.5524 0.0843
H -0.1742 1.5334 0.2083
H 0.8785 0.9404 -1.0696
H 2.0176 0.5155 1.0184
H 1.4693 -1.0345 0.4443
H 1.1136 -2.1921 2.7729
H 0.6702 -1.0979 4.1001
H 2.1966 -0.8789 3.2002

O=[N+]([O-])[C@H](Nc1ccccc1)c1nnns1, C8H7N5O2S:

Rotational constants (GHz): 1.159, 0.268, 0.240

23
O=[N+]([O-])[C@H](Nc1ccccc1)c1nnns1 C8H7N5O2S
O -2.0457 0.8529 1.1063
N -1.8072 1.2835 0.0017
O -2.6131 1.6777 -0.8267
C -0.2934 1.3746 -0.4405
N 0.5376 0.5099 0.2518
C 0.4142 -0.8807 0.1332
C 1.1920 -1.6870 0.9670
C 1.1262 -3.0666 0.8620
C 0.2909 -3.6653 -0.0781
C -0.4826 -2.8629 -0.9037
C -0.4326 -1.4752 -0.8004
C 0.0832 2.8046 -0.2124
N 0.8760 3.1597 0.7653
N 1.0457 4.5034 0.7931
N 0.4220 5.1582 -0.1095
S -0.4648 4.1361 -1.1005
H -0.3633 1.1452 -1.5016
H 0.9017 0.8657 1.1210
H 1.8487 -1.2240 1.6917
H 1.7323 -3.6769 1.5159
H 0.2418 -4.7408 -0.1593
H -1.1437 -3.3110 -1.6316
H -1.0661 -0.8811 -1.4447

NN[C@H]1N[C@H]2C[C@H](/N=C/n3ccnc3)[C@H]2[C@H]1O, C10H16N6O:

Rotational constants (GHz): 1.901, 0.167, 0.161

33
NN[C@H]1N[C@H]2C[C@H](/N=C/n3ccnc3)[C@H]2[C@H]1O C10H16N6O
N 2.6823 -4.4616 1.0359
N 2.5362 -3.0660 1.3276
C 1.9294 -2.4102 0.1906
N 0.5112 -2.7605 0.0013
C -0.2391 -1.5500 -0.3064
C -0.9792 -0.8427 0.8554
C -0.2544 0.4748 0.4902
N -1.0725 1.2849 -0.3889
C -1.1965 2.5019 -0.0793
N -1.9581 3.3773 -0.8529
C -2.6616 3.0908 -2.0056
C -3.2221 4.2727 -2.3864
N -2.8880 5.2861 -1.5055
C -2.1352 4.7144 -0.6067
C 0.7410 -0.3559 -0.3546
C 1.9822 -0.8774 0.3700
O 1.9449 -0.5122 1.7429
H 1.8116 -4.9488 1.2244
H 3.3849 -4.8287 1.6615
H 1.8912 -2.9498 2.1037
H 2.5248 -2.7020 -0.6757
H 0.4110 -3.4480 -0.7298
H -0.8625 -1.6675 -1.1893
H -2.0658 -0.8154 0.8212
H -0.6355 -1.2228 1.8146
H 0.1706 1.0446 1.3184
H -0.7381 2.9763 0.7898
H -2.6798 2.0978 -2.4115
H -3.8471 4.4618 -3.2409
H -1.6846 5.1968 0.2445
H 0.9923 0.0595 -1.3281
H 2.8972 -0.4885 -0.0800
H 2.7095 -0.9316 2.1496

NN[C@H]1N[C@H]2C[C@H](/N=C\n3ccnc3)[C@H]2[C@H]1O, C10H16N6O:

Rotational constants (GHz): 0.966, 0.286, 0.240

33
NN[C@H]1N[C@H]2C[C@H](/N=C\n3ccnc3)[C@H]2[C@H]1O C10H16N6O
N 1.4179 3.5438 0.6325
N 1.5840 2.7195 1.7934
C 0.6176 1.6396 1.7907
N -0.7728 2.0866 1.6148
C -1.5425 0.9475 1.1074
C -2.0749 1.0345 -0.3403
C -1.2419 -0.2056 -0.7263
N -2.0510 -1.4007 -0.8520
C -1.5328 -2.5132 -1.1537
N -0.1972 -2.8680 -1.4227
C 0.9913 -2.1465 -1.4674
C 1.9562 -3.0568 -1.7745
N 1.4213 -4.3230 -1.9218
C 0.1467 -4.1712 -1.7071
C -0.5233 -0.1265 0.6524
C 0.8336 0.5916 0.6879
O 1.1475 1.1399 -0.5752
H 0.5562 4.0768 0.6851
H 2.2096 4.1682 0.5860
H 1.4432 3.2694 2.6346
H 0.7644 1.1296 2.7507
H -1.1519 2.4174 2.4911
H -2.2869 0.6016 1.8230
H -1.7249 1.9385 -0.8335
H -3.1477 0.9149 -0.4713
H -0.6028 -0.0551 -1.5923
H -2.1792 -3.3817 -1.2283
H 1.0544 -1.0883 -1.3039
H 3.0084 -2.8750 -1.9023
H -0.5972 -4.9498 -1.7359
H -0.5021 -1.0591 1.2143
H 1.6363 -0.0852 0.9882
H 1.3404 2.0862 -0.4434